**Computed bond lengths and angles of C[C@H]1CCC(=O)[C@@H](N)C1 (gas phase, atoms numbered as in the SMILES, hydrogens last)**

bond,length (Å)
C1-C2,1.521
C2-C3,1.526
C3-C4,1.531
C4-C5,1.509
C5=O6,1.212
C5-C7,1.526
C7-N8,1.448
C7-C9,1.529
C9-C2,1.525

angle,value (degrees)
C1-C2-C3,111.1
C1-C2-C9,111.0
C3-C2-C9,110.1
C2-C3-C4,111.8
C3-C4-C5,110.2
C4-C5-O6,122.9
C4-C5-C7,115.1
O6-C5-C7,122.0
C5-C7-N8,114.8
C5-C7-C9,109.0
N8-C7-C9,110.5
C7-C9-C2,112.9